# Deprotonation enthalpies of COC(=O)c1c[nH]c2cc(C(C)C)ccc12 (calculated, isolated molecules, 298.15 K, from a machine-learned potential, ±0.6 kcal/mol)

| ion formed | atom | deprotonation enthalpy (kcal/mol) |
| --- | --- | --- |
| COC(=O)c1c[n-]c2cc(C(C)C)ccc12 | N | 338.0 |